## Heats of reaction (calculated, gas phase, 298.15 K, from a machine-learned potential, ±2 kJ/mol)

reaction	type	reaction enthalpy (kJ/mol)	ΔG (kJ/mol)
COC1OCCCC1Cl + hydrogen chloride, Cl → COC1CCCCO1 + chlorine, ClCl	reverse of the chlorination of a saturated carbon	120.7	119.2
CSC1CCC(Cl)C(F)O1 + hydrogen chloride, Cl → CSC1CCCC(F)O1 + chlorine, ClCl	reverse of the chlorination of a saturated carbon	114.8	111.6
ClC1CCCOC1Cl + hydrogen chloride, Cl → ClC1CCCCO1 + chlorine, ClCl	reverse of the chlorination of a saturated carbon	123.3	120.7
FC1CCC=CO1 + hydrogen bromide, Br → FC1CCCC(Br)O1	reverse of the loss of hydrogen bromide	-59.9	-13.7